# Molecules in contact (calculated, isolated molecules, best geometry found, against the relaxed molecules far apart, ±0.004 eV)

pair	interaction energy (eV)	closest contact
[O-][N+]#CCCl with CSC	-0.258	O···H 2.62 Å
CSCP(C)C with c1ccccc1	-0.180	H···H 2.73 Å
C[Si](C)(C)CN with N#Cc1ccccc1	-0.272	N···H 2.44 Å
FCC1C=C1 with CNC(C)=O	-0.189	H···O 2.16 Å
C=CC(=O)CS with CN	-0.212	H···H 2.54 Å
COCO with C=O	-0.193	H···O 1.96 Å
C=C/C=C/CN with CSC	-0.216	H···S 2.70 Å
CC=O with COC	-0.203	O···H 2.62 Å
C[C@@H](S)CO with S	-0.145	H···S 2.50 Å
NCCP with c1cnc[nH]1	-0.310	N···H 1.97 Å
O with CC	-0.057	H···H 2.25 Å
O with CBr	-0.161	O···H 2.40 Å

16
[O-][N+]#CCCl and CSC, interaction energy -0.258 eV
O -2.0902 0.1451 -1.6244
N -1.1008 -0.5488 -1.6101
C -0.1832 -1.2617 -1.6232
C 1.1450 -1.8166 -1.4127
Cl 2.4085 -0.6900 -1.9854
H 1.3051 -1.9617 -0.3482
H 1.2729 -2.7476 -1.9535
C -1.2086 0.2516 1.8897
S 0.5480 0.2214 1.4939
C 0.6236 1.6970 0.4656
H -1.4526 1.1403 2.4678
H -1.4200 -0.6300 2.4899
H -1.8093 0.2249 0.9825
H 1.6423 1.7803 0.0953
H -0.0597 1.6148 -0.3779
H 0.3791 2.5811 1.0508